Computed positions (Å) and forces (eV/Å, ±0.009), distorted molecules. Atoms in the order of the SMILES, hydrogens last

C=CCNC(=O)Nc1ccccc1

Energy above the relaxed shape: 0.631 eV

C1: at (0.202, -3.954, 1.423); force (0.980, -1.735, -0.953)
C2: at (-0.663, -3.040, 1.050); force (-1.431, 0.139, -1.029)
C3: at (-1.012, -1.803, 1.818); force (0.725, -0.133, -0.318)
N4: at (-0.854, -0.596, 1.025); force (3.660, 0.861, -0.365)
C5: at (-1.763, -0.217, 0.088); force (-2.537, -2.556, 0.676)
O6: at (-2.887, -0.808, 0.031); force (2.357, 1.791, -0.188)
N7: at (-1.414, 0.776, -0.773); force (-2.630, -0.901, -0.250)
C8: at (-0.225, 1.426, -0.890); force (0.887, 1.039, 1.521)
C9: at (0.456, 1.985, 0.207); force (0.207, 0.182, 0.643)
C10: at (1.667, 2.688, -0.008); force (-1.322, -0.999, 0.344)
C11: at (2.158, 2.843, -1.295); force (0.169, 0.057, -0.167)
C12: at (1.454, 2.314, -2.380); force (0.865, 0.940, 0.025)
C13: at (0.278, 1.631, -2.127); force (0.676, -0.237, -3.661)
H14: at (0.790, -3.841, 2.304); force (0.339, 0.050, 0.591)
H15: at (0.418, -4.870, 0.798); force (-0.417, 1.211, 0.831)
H16: at (-1.266, -3.222, 0.141); force (0.386, 0.304, 0.473)
H17: at (-0.371, -1.739, 2.706); force (-0.194, 0.167, -0.175)
H18: at (-2.031, -1.837, 2.111); force (-0.913, -0.079, 0.366)
H19: at (0.190, -0.380, 0.794); force (-2.752, -0.368, 0.528)
H20: at (-2.146, 0.862, -1.487); force (0.806, 0.127, 0.352)
H21: at (0.023, 1.874, 1.231); force (0.527, 0.176, -1.074)
H22: at (2.169, 3.058, 0.868); force (0.241, 0.240, -0.049)
H23: at (3.083, 3.375, -1.442); force (0.091, 0.072, -0.099)
H24: at (1.837, 2.508, -3.412); force (-0.552, -0.454, 1.039)
H25: at (-0.187, 1.219, -3.044); force (-0.171, 0.111, 0.937)

C=C(C)[C@@H]1N[C@H]1c1ccc([N+](=O)[O-])cc1

Energy above the relaxed shape: 0.269 eV

C1: at (-1.611, 1.351, 3.505); force (-0.021, -0.035, -0.002)
C2: at (-1.333, 0.316, 2.710); force (0.084, 0.178, 0.086)
C3: at (-2.173, -0.926, 2.672); force (0.036, -0.012, -0.046)
C4: at (-0.171, 0.301, 1.786); force (-0.127, -1.273, -0.039)
N5: at (0.668, 1.406, 1.456); force (-1.176, 4.313, 2.264)
C6: at (-0.271, 0.973, 0.453); force (-0.072, -0.715, -0.860)
C7: at (0.361, 0.390, -0.753); force (-0.221, -0.186, -0.122)
C8: at (-0.415, 0.134, -1.884); force (0.043, -0.025, -0.072)
C9: at (0.146, -0.447, -3.013); force (-0.021, 0.010, 0.010)
C10: at (1.495, -0.766, -2.988); force (0.009, 0.004, -0.010)
N11: at (2.097, -1.384, -4.175); force (-0.014, -0.005, 0.022)
O12: at (1.368, -1.604, -5.132); force (0.004, 0.005, -0.009)
O13: at (3.290, -1.644, -4.135); force (0.012, -0.002, -0.010)
C14: at (2.294, -0.517, -1.883); force (-0.028, 0.007, 0.004)
C15: at (1.718, 0.065, -0.763); force (0.016, 0.000, -0.034)
H16: at (-2.479, 1.337, 4.148); force (0.005, 0.014, -0.006)
H17: at (-0.980, 2.227, 3.554); force (0.026, 0.035, -0.001)
H18: at (-1.578, -1.797, 2.948); force (-0.004, 0.004, -0.002)
H19: at (-3.015, -0.853, 3.356); force (-0.004, 0.012, 0.011)
H20: at (-2.553, -1.104, 1.665); force (0.008, 0.005, 0.005)
H21: at (0.418, -0.610, 1.805); force (-0.244, -0.230, -0.050)
H22: at (0.202, 2.302, 1.928); force (1.606, -2.245, -1.208)
H23: at (-1.194, 1.515, 0.285); force (0.091, 0.164, 0.081)
H24: at (-1.465, 0.392, -1.885); force (-0.014, 0.002, 0.006)
H25: at (-0.435, -0.653, -3.897); force (-0.005, -0.003, -0.007)
H26: at (3.341, -0.772, -1.914); force (0.009, -0.004, -0.001)
H27: at (2.316, 0.291, 0.107); force (0.002, -0.016, -0.010)

C#CC(=C)CO/C=C\OC(F)(F)F

Energy above the relaxed shape: 1.311 eV

C1: at (-1.702, -4.277, 1.039); force (2.789, 7.039, -0.633)
C2: at (-1.239, -3.075, 0.936); force (-2.929, -6.971, 1.090)
C3: at (-0.718, -1.780, 0.929); force (2.438, 0.298, -1.809)
C4: at (-1.326, -0.696, 1.341); force (0.876, 1.254, -0.051)
C5: at (0.652, -1.681, 0.242); force (-3.585, 1.551, -4.615)
O6: at (1.088, -0.370, -0.060); force (0.409, 1.094, 0.937)
C7: at (0.539, 0.298, -1.109); force (-0.721, -2.834, -0.496)
C8: at (0.630, 1.602, -1.268); force (-1.692, -1.210, -2.338)
O9: at (1.250, 2.346, -0.360); force (0.376, 0.694, 1.365)
C10: at (0.939, 3.612, -0.416); force (1.971, 4.253, 1.538)
F11: at (-0.347, 3.978, -0.150); force (1.403, -0.994, -0.773)
F12: at (1.348, 4.204, -1.578); force (-1.195, -0.760, 0.537)
F13: at (1.723, 4.260, 0.538); force (-1.374, -1.139, -0.971)
H14: at (-2.005, -5.265, 1.134); force (-0.382, -1.006, 0.022)
H15: at (-0.929, 0.312, 1.277); force (0.121, -0.367, -0.072)
H16: at (-2.213, -0.859, 1.812); force (-2.528, 0.071, 1.186)
H17: at (0.629, -2.174, -0.779); force (-0.279, -0.149, 1.205)
H18: at (1.354, -2.111, 0.783); force (3.324, -1.881, 2.580)
H19: at (0.050, -0.388, -1.862); force (0.457, 1.194, 0.698)
H20: at (0.158, 2.069, -2.147); force (0.524, -0.139, 0.601)

C=CC/C=C\C=C\C(=O)O

Energy above the relaxed shape: 0.387 eV

C1: at (-2.058, 3.188, 1.458); force (-0.259, 0.157, -0.236)
C2: at (-1.593, 2.002, 1.080); force (0.569, -0.993, 0.260)
C3: at (-0.525, 1.735, -0.003); force (-2.875, 0.368, -0.689)
C4: at (0.716, 1.241, 0.584); force (0.153, 2.090, 0.771)
C5: at (1.243, 0.066, 0.375); force (2.479, -2.684, 0.863)
C6: at (0.703, -0.994, -0.440); force (0.359, -1.707, -0.409)
C7: at (1.280, -2.233, -0.604); force (1.067, 1.820, 1.231)
C8: at (0.693, -3.242, -1.462); force (-1.729, 0.987, 0.069)
O9: at (-0.368, -3.108, -2.032); force (0.013, -0.041, -0.293)
O10: at (1.377, -4.357, -1.500); force (1.750, -0.483, 0.694)
H11: at (-2.825, 3.290, 2.230); force (0.403, -0.045, -0.250)
H12: at (-1.734, 4.077, 0.934); force (-0.048, 0.172, 0.091)
H13: at (-1.915, 1.119, 1.645); force (0.056, 0.225, -0.331)
H14: at (-1.020, 1.075, -0.795); force (0.966, 0.577, 1.140)
H15: at (-0.390, 2.690, -0.498); force (0.333, 0.238, -0.155)
H16: at (1.243, 1.956, 1.256); force (-0.468, -0.619, -0.505)
H17: at (2.193, -0.203, 0.936); force (-1.140, 0.394, -0.814)
H18: at (-0.237, -0.855, -0.949); force (-0.091, 0.120, -0.143)
H19: at (2.234, -2.485, -0.087); force (-0.835, 0.242, -0.500)
H20: at (0.921, -4.956, -2.062); force (-0.703, -0.817, -0.795)